Geometry (calculated, gas phase, Å, at the energy minimum)

27
C9H15NOS
H -0.096 4.520 -0.005
H -0.482 2.381 -0.349
C 0.557 0.610 0.119
C -1.940 -2.452 0.955
H 1.816 -1.700 -0.733
H -1.970 -3.338 -1.132
H 0.035 -2.077 2.011
H 0.790 -2.020 -2.117
H 0.234 -3.330 -0.055
C 0.520 -0.077 -1.234
H -0.453 0.104 -1.697
C 0.883 4.371 0.446
N 0.392 2.034 0.006
C -0.566 -1.770 1.158
C -0.162 -2.327 -0.229
C -1.664 -2.462 -0.565
C 0.801 -1.570 -1.122
H -1.928 -3.460 1.369
O 2.305 2.568 1.100
S -0.795 0.027 1.199
H 1.635 4.882 -0.152
H 1.516 0.452 0.610
H 0.894 4.810 1.441
H 1.279 0.389 -1.866
H -2.817 -1.920 1.316
C 1.271 2.919 0.565
H -2.056 -1.565 -1.039

Structure: CC(=O)N[C@@H]1CC[C@@H]2CC[C@@H]2S1